## Proton affinities, calculated (gas phase, 298.15 K, ±0.02 eV)

### CS(=O)(=O)c1cocc1S

ion formed: atom; proton affinity (eV)
- CS(=O)(=[OH+])c1cocc1S: O; 8.366

### O=CC(=O)C(F)F

- O=C(C=[OH+])C(F)F: O; 7.308
- O=CC(=[OH+])C(F)F: O; 7.214

### CN(C)C(O)OB(O)n1nnnc1CC=NO

- CN(C)C(O)OB(O)n1nn[nH+]c1CC=NO: N; 9.745
- C[NH+](C)C(O)OB(O)n1nnnc1CC=NO: N; 9.727
- CN(C)C(O)OB(O)n1n[nH+]nc1CC=NO: N; 9.579
- CN(C)C(O)OB(O)n1[nH+]nnc1CC=NO: N; 9.107
- CN(C)C(O)OB(O)n1nnnc1CC=[NH+]O: N; 8.873
- CN(C)C(O)OB(O)n1nnnc1CC=N[OH2+]: O; 7.858

### CC(CC(N)=O)C(=O)O

- CC(CC(N)=[OH+])C(=O)O: O; 9.522